Geometry of C=C[C@@H](C[C@H](C=C)[Si](C)(C)C)C(=C)C, C13H24Si (computed, gas phase, Å, at the energy minimum)

38
C=C[C@@H](C[C@H](C=C)[Si](C)(C)C)C(=C)C
H 3.1178 0.7768 -1.4618
H -2.0687 2.4349 -0.7857
H 3.6731 1.9984 -0.1881
C 2.8625 1.5318 -0.7294
C -0.3231 2.3370 -1.9847
H -0.7751 1.2036 0.5936
H 0.7903 0.5352 -1.9293
H -0.4380 0.3536 3.3800
H -0.2482 -1.9855 -1.3154
H -2.9571 -1.5328 0.5036
H 0.5303 -3.5756 1.9215
H 0.6109 2.0596 -3.8919
H -1.7998 -0.6450 3.8834
H 1.3789 3.2776 -2.8920
H 2.5607 -2.1215 -0.1059
C 0.4120 2.8649 -3.1818
H -0.3806 -3.3128 3.4116
H -1.9983 3.5852 -2.2247
C -0.4741 0.5135 -0.1989
H 1.0838 -2.3830 3.0966
H 1.3594 2.6240 0.2397
H -2.1020 -3.0680 0.3359
C -1.5253 2.8065 -1.6419
C 0.1976 -2.8168 2.6302
H -1.3905 0.1952 -0.7047
H 1.1536 -0.3880 0.8929
C 1.5927 1.8666 -0.5039
C 0.2216 -0.7101 0.4134
C 1.7295 -2.3508 -0.7607
C 0.5559 -1.7285 -0.6294
H -2.9849 -2.7062 1.8167
C -2.3571 -2.2719 1.0369
C 0.4066 1.2621 -1.2050
H -0.1616 3.6385 -3.6877
H 1.8854 -3.1031 -1.5207
Si -0.8215 -1.5051 1.7791
H -2.0051 0.5320 2.5898
C -1.3115 -0.1922 3.0188

Rotational constants (GHz): 0.870, 0.345, 0.304